Calculated conformers of CC(=O)NC/C(=N/O)c1ccco1 (gas phase, atoms numbered as in the SMILES, hydrogens last, machine-learned potential, ±0.4 kJ/mol)

{"conformer": "1", "shape": "C1-C2-N4-C5 -180°; C2-N4-C5-C6 -180°; N4-C5-C6-N7 0°; C6-N7-O8-H20 -180°; C5-C6-C9-C10 -180°", "delta_e_kj_per_mol": 0.0}
{"conformer": "2", "shape": "C1-C2-N4-C5 -179°; C2-N4-C5-C6 113°; N4-C5-C6-N7 -118°; C6-N7-O8-H20 -180°; C5-C6-C9-C10 -179°", "delta_e_kj_per_mol": 4.2}
{"conformer": "3", "shape": "C1-C2-N4-C5 -177°; C2-N4-C5-C6 104°; N4-C5-C6-N7 -118°; C6-N7-O8-H20 -180°; C5-C6-C9-C10 -178°", "delta_e_kj_per_mol": 4.2}
{"conformer": "4", "shape": "C1-C2-N4-C5 -14°; C2-N4-C5-C6 -82°; N4-C5-C6-N7 114°; C6-N7-O8-H20 -180°; C5-C6-C9-C10 177°", "delta_e_kj_per_mol": 8.5}